Calculated enthalpies of isomers (gas phase, 298.15 K):

**C15H21FN4O2 (±4 kJ/mol)**

isomer	ΔH relative to the lowest isomer listed (kJ/mol)
C[C@@H]1N[C@H]2CCC[C@@H](C(=O)Nc3cnc(OCF)nc3)C[C@@H]12	0
O[C@@H]([C@@H]1CCc2nnc(F)nc21)[C@]12NCCCC[C@H]1CCO2	48
Fc1nccnc1CO/C=N/[C@@H]1CC[C@@H]2CNCO[C@@H]2CC1	51

**C13H19N3O2 (±1.2 kJ/mol)**

isomer	ΔH relative to the lowest isomer listed (kJ/mol)
O=C(O[C@@]12CCCC[C@H]1CCCN2)c1cnc[nH]1	0
O=C(O[C@@]12CCCC[C@@H]1CCCN2)c1cnc[nH]1	37

**C7H12BFO2 (±0.9 kJ/mol)**

isomer	ΔH relative to the lowest isomer listed (kJ/mol)
C=C[C@@H](F)C[C@@H](C=C)B(O)O	0
C=C[C@@H](F)C[C@H](C=C)B(O)O	7